**Calculated bond strengths of CC(C)(C)N1CCC(N)C1 (gas phase, 298.15 K, machine-learned potential, ±2 kJ/mol)**

bond: radicals formed; bond dissociation enthalpy (kJ/mol)
- C-H: [CH2]C(C)(C)N1CCC(N)C1 + [H]; 427.5
- N-H: CC(C)(C)N1CCC([NH])C1 + [H]; 416.9
- C-H: CC(C)(C)N1C[CH]C(N)C1 + [H]; 408.1
- C-H: CC(C)(C)N1CC[C](N)C1 + [H]; 383.5
- C-H: CC(C)(C)N1[CH]CC(N)C1 + [H]; 378.3
- C-H: CC(C)(C)N1[CH]C(N)CC1 + [H]; 374.7
- C-N: CC(C)(C)N1C[CH]CC1 + [NH2]; 355.1
- C-C: [CH3] + C[C](C)N1CCC(N)C1; 337.1
- C-N: C[C](C)C + NC1CC[N]C1; 312.4